Reaction enthalpies from bond strengths, computed (isolated molecules, 298.15 K, bond dissociation enthalpies in kJ/mol, from a machine-learned potential, ±2 kJ/mol):

C#Cc1cccc(OCO)c1 + hydrogen, [H][H] → OCO + ethynylbenzene, C#Cc1ccccc1: ΔH -57.8 kJ/mol
  broken: O-C in C#Cc1cccc(OCO)c1 418.4, H-H in hydrogen, [H][H] 435.4
  formed: O-H in OCO 439.4, C-H in ethynylbenzene, C#Cc1ccccc1 472.2

COCCC(=O)Cl + chloromethane, CCl → dimethyl ether, COC + O=C(Cl)CCCl: ΔH 8.5 kJ/mol
  broken: O-C in COCCC(=O)Cl 357.7, C-Cl in chloromethane, CCl 349.7
  formed: O-C in dimethyl ether, COC 349.5, C-Cl in O=C(Cl)CCCl 349.4

CC(=O)Nc1csc(CN)n1 + hydrogen peroxide, OO → NCc1nc(O)cs1 + CC(=O)NO: ΔH -84.6 kJ/mol
  broken: C-N in CC(=O)Nc1csc(CN)n1 480.6, O-O in hydrogen peroxide, OO 209.5
  formed: C-O in NCc1nc(O)cs1 480.6, N-O in CC(=O)NO 294.1